Computed reaction energies (isolated molecules, 298.15 K, from a machine-learned potential, ±3 kJ/mol):

reaction: reaction enthalpy (kJ/mol) | ΔG (kJ/mol) | log10 K
CN(C)NC(C(=O)O)C(F)F + CO = COC(=O)C(NN(C)C)C(F)F + O: -16.6 | -13.3 | 2.3
O=CC(=O)Br + Cl = O=CC(=O)Cl + Br: 4.0 | 4.2 | -0.7
NC(=O)N1CCC(Br)CC1 + N = NC(=O)N1CCC(N)CC1 + Br: 22.9 | 24.5 | -4.3
CC(CCC(=O)O)C(C)(C)C + C = CC(=O)O + CCC(C)C(C)(C)C: 14.9 | 1.8 | -0.3
CC(=O)NCS(=O)(=O)NCC(F)(F)F + C = CC + O=CNCS(=O)(=O)NCC(F)(F)F: 40.4 | 39.3 | -6.9
CCc1cc2cccc(CN)c2[nH]1 + ClCl = CCc1cc2cc(Cl)cc(CN)c2[nH]1 + Cl: -124.7 | -122.9 | 21.5